## Bond dissociation enthalpy by substituent (computed, gas phase, 298.15 K, ±2 kJ/mol)

substituent: molecule; product; bond dissociation enthalpy (kJ/mol)
tert-butyl: CC(C)(C)c1ccnc(C(=O)O)n1; CC(C)(C)c1[c]cnc(C(=O)O)n1 + [H]; 476.8
ethyl: CCc1ccnc(C(=O)O)n1; CCc1[c]cnc(C(=O)O)n1 + [H]; 480.2
aminomethyl: NCc1ccnc(C(=O)O)n1; NCc1[c]cnc(C(=O)O)n1 + [H]; 481.8
acetyl: CC(=O)c1ccnc(C(=O)O)n1; CC(=O)c1[c]cnc(C(=O)O)n1 + [H]; 490.1
carboxy: O=C(O)c1ccnc(C(=O)O)n1; O=C(O)c1[c]cnc(C(=O)O)n1 + [H]; 493.5

dimethylamino: CN(C)c1cccc(C(=O)NCC(C)(C)C)c1; CN(C)c1[c]ccc(C(=O)NCC(C)(C)C)c1 + [H]; 466.2
tert-butyl: CC(C)(C)CNC(=O)c1cccc(C(C)(C)C)c1; CC(C)(C)CNC(=O)c1cc[c]c(C(C)(C)C)c1 + [H]; 466.4
acetyl: CC(=O)c1cccc(C(=O)NCC(C)(C)C)c1; CC(=O)c1[c]ccc(C(=O)NCC(C)(C)C)c1 + [H]; 468.9
hydroxy: CC(C)(C)CNC(=O)c1cccc(O)c1; CC(C)(C)CNC(=O)c1cc[c]c(O)c1 + [H]; 477.5
cyano: CC(C)(C)CNC(=O)c1cccc(C#N)c1; CC(C)(C)CNC(=O)c1cc[c]c(C#N)c1 + [H]; 480.0

methylsulfonyl: CS(=O)(=O)COC(=O)C(N)CN; CS(=O)(=O)COC(=O)[C](N)CN + [H]; 322.9
cyclopropyl: NCC(N)C(=O)OCC1CC1; NC[C](N)C(=O)OCC1CC1 + [H]; 331.8
bromo: NCC(N)C(=O)OCBr; NC[C](N)C(=O)OCBr + [H]; 332.1
phenyl: NCC(N)C(=O)OCc1ccccc1; NC[C](N)C(=O)OCc1ccccc1 + [H]; 332.4
methoxycarbonyl: COC(=O)COC(=O)C(N)CN; COC(=O)COC(=O)[C](N)CN + [H]; 333.4